# Calculated reaction enthalpies from bond strengths (isolated molecules, 298.15 K, bond dissociation enthalpies in kcal/mol, ±0.6 kcal/mol)

OCc1ccc(CO)nc1 + chloromethane, CCl -> ethanol, CCO + OCc1ccc(Cl)cn1: ΔH 0.2 kcal/mol
  broken: C-C in OCc1ccc(CO)nc1 100.4, C-Cl in chloromethane, CCl 83.6
  formed: C-C in ethanol, CCO 87.0, C-Cl in OCc1ccc(Cl)cn1 96.8

Oc1cccc(NCCc2ccccc2)c1 + chlorine, ClCl -> hydrogen chloride, Cl + Oc1cccc(NCC(Cl)c2ccccc2)c1: ΔH -29.7 kcal/mol
  broken: H-C in Oc1cccc(NCCc2ccccc2)c1 90.5, Cl-Cl in chlorine, ClCl 57.8
  formed: H-Cl in hydrogen chloride, Cl 103.0, C-Cl in Oc1cccc(NCC(Cl)c2ccccc2)c1 75.0

CCN1CCC(S(C)(=O)=O)CC1 + hydrogen peroxide, OO -> CS(=O)(=O)C1CCN(O)CC1 + ethanol, CCO: ΔH -26.4 kcal/mol
  broken: N-C in CCN1CCC(S(C)(=O)=O)CC1 81.4, O-O in hydrogen peroxide, OO 50.1
  formed: N-O in CS(=O)(=O)C1CCN(O)CC1 64.0, C-O in ethanol, CCO 93.9